**Bonds broken and formed (calculated, isolated molecules, 298.15 K, bond dissociation enthalpies in kJ/mol, ±3 kJ/mol)**

CSc1cc(Cc2ccccc2)oc1CN + CCl (chloromethane) -> CSc1cc(C)oc1CN + ClCc1ccccc1 (chloromethylbenzene): ΔH -3 kJ/mol
  broken: C-C in CSc1cc(Cc2ccccc2)oc1CN 417, C-Cl in CCl (chloromethane) 350
  formed: C-C in CSc1cc(C)oc1CN 470, C-Cl in ClCc1ccccc1 (chloromethylbenzene) 300

CSc1cc(Cl)c(N(C)C)o1 + CCl (chloromethane) -> C (methane) + CSc1cc(Cl)c(N(C)CCl)o1: ΔH -33 kJ/mol
  broken: H-C in CSc1cc(Cl)c(N(C)C)o1 385, C-Cl in CCl (chloromethane) 350
  formed: H-C in C (methane) 438, C-Cl in CSc1cc(Cl)c(N(C)CCl)o1 330

CSc1cc(N(C)C)c(Cc2ccccc2)o1 + ClCl (chlorine) -> CSc1cc(N(C)C)c(Cc2ccc(Cl)cc2)o1 + Cl (hydrogen chloride): ΔH -123 kJ/mol
  broken: C-H in CSc1cc(N(C)C)c(Cc2ccccc2)o1 472, Cl-Cl in ClCl (chlorine) 242
  formed: C-Cl in CSc1cc(N(C)C)c(Cc2ccc(Cl)cc2)o1 406, H-Cl in Cl (hydrogen chloride) 431